Electron affinities of radicals (computed, gas phase, 298.15 K, machine-learned potential, ±0.02 eV)

radical             anion                electron affinity (eV)
CSCCC(CC[NH])N(C)C  CSCCC(CC[NH-])N(C)C  1.153